Enthalpies of isomers of C7H12F3N2OPS, computed (isolated molecules, 298.15 K, from a machine-learned potential, ±1 kJ/mol)

isomer	ΔH relative to the lowest isomer listed (kJ/mol)
CP(C)N1C[C@@H](/C=N/O)S[C@H]1C(F)(F)F	0.0
CP(C)N1C[C@@H](/C=N/O)S[C@@H]1C(F)(F)F	3.8
CP(C)N1C[C@@H](/C=N\O)S[C@H]1C(F)(F)F	4.0
CP(C)N1C[C@@H](/C=N\O)S[C@@H]1C(F)(F)F	4.8